**Conformers, calculated (isolated molecules, atoms numbered as in the SMILES, hydrogens last, from a machine-learned potential, ±0.004 eV)**

O=P(O)(O)OCCl

conformer: shape | relative energy (eV)
- 1: O1-P2-O3-H8 -17°; O1-P2-O4-H9 66°; O1-P2-O5-C6 -35°; P2-O5-C6-Cl7 -74° | 0.000
- 2: O1-P2-O3-H8 5°; O1-P2-O4-H9 166°; O1-P2-O5-C6 155°; P2-O5-C6-Cl7 70° | 0.092
- 3: O1-P2-O3-H8 -41°; O1-P2-O4-H9 -37°; O1-P2-O5-C6 171°; P2-O5-C6-Cl7 -96° | 0.098

CC(C)(C)c1cc(NS(=O)(=O)[C@@]23CCC[C@@H]2NNC3)n[nH]1

- 1: C1-C2-C5-C6 49°; C6-C7-N8-S9 58°; C7-N8-S9-O10 -176°; N8-S9-C12-C13 -173° | 0.000
- 2: C1-C2-C5-C6 62°; C6-C7-N8-S9 -56°; C7-N8-S9-O10 49°; N8-S9-C12-C13 62° | 0.010
- 3: C1-C2-C5-C6 -166°; C6-C7-N8-S9 95°; C7-N8-S9-O10 -149°; N8-S9-C12-C13 57° | 0.181
- 4: C1-C2-C5-C6 138°; C6-C7-N8-S9 -56°; C7-N8-S9-O10 44°; N8-S9-C12-C13 -167° | 0.189
- 5: C1-C2-C5-C6 33°; C6-C7-N8-S9 57°; C7-N8-S9-O10 177°; N8-S9-C12-C13 59° | 0.261

CC(C)(C)C(=O)C(=O)F

- 1: C1-C2-C5-O6 0°; C2-C5-C7-O8 0° | 0.000
- 2: C1-C2-C5-O6 145°; C2-C5-C7-O8 116° | 0.054

C=C(N)N1[C@@H](C(=O)CS)CC[C@@H]1O

- 1: C1-C2-N3-H16 -130°; C1-C2-N4-C5 -11°; N4-C5-C6-O7 -169°; C5-C6-C8-S9 79°; C6-C8-S9-H21 64° | 0.000
- 2: C1-C2-N3-H16 -130°; C1-C2-N4-C5 -1°; N4-C5-C6-O7 -150°; C5-C6-C8-S9 158°; C6-C8-S9-H21 26° | 0.044
- 3: C1-C2-N3-H16 3°; C1-C2-N4-C5 148°; N4-C5-C6-O7 6°; C5-C6-C8-S9 -130°; C6-C8-S9-H21 -45°; hydrogen bond N3-H···O7 2.21 Å | 0.093
- 4: C1-C2-N3-H16 -129°; C1-C2-N4-C5 1°; N4-C5-C6-O7 -163°; C5-C6-C8-S9 67°; C6-C8-S9-H21 -74° | 0.094
- 5: C1-C2-N3-H16 4°; C1-C2-N4-C5 150°; N4-C5-C6-O7 5°; C5-C6-C8-S9 98°; C6-C8-S9-H21 59°; hydrogen bond N3-H···O7 2.22 Å | 0.113

C=C(N)N1[C@@H](O)CC[C@H]1C(=O)CS

- 1: C1-C2-N3-H16 135°; C1-C2-N4-C5 -178°; N4-C5-O6-H19 39°; C8-C9-C10-O11 64°; C9-C10-C12-S13 65°; hydrogen bond N3-H···O6 2.23 Å; hydrogen bond O6-H···O11 2.02 Å | 0.000
- 2: C1-C2-N3-H16 6°; C1-C2-N4-C5 -178°; N4-C5-O6-H19 39°; C8-C9-C10-O11 66°; C9-C10-C12-S13 64°; hydrogen bond N3-H···O6 2.23 Å; hydrogen bond O6-H···O11 2.01 Å | 0.053
- 3: C1-C2-N3-H16 8°; C1-C2-N4-C5 157°; N4-C5-O6-H19 -172°; C8-C9-C10-O11 -95°; C9-C10-C12-S13 -157° | 0.057
- 4: C1-C2-N3-H16 -4°; C1-C2-N4-C5 138°; N4-C5-O6-H19 -79°; C8-C9-C10-O11 -93°; C9-C10-C12-S13 -161° | 0.085
- 5: C1-C2-N3-H16 -123°; C1-C2-N4-C5 -180°; N4-C5-O6-H19 -61°; C8-C9-C10-O11 -95°; C9-C10-C12-S13 -166° | 0.155

C[C@@H]1CCC[C@@H](NC(=O)c2ccnnc2)C1

- 1: C5-C6-N7-C8 -160°; C6-N7-C8-O9 -1°; N7-C8-C10-C11 -167°; C1 on C2 equatorial; N7 on C6 axial | 0.000
- 2: C5-C6-N7-C8 -86°; C6-N7-C8-O9 -2°; N7-C8-C10-C11 160°; C1 on C2 axial; N7 on C6 equatorial | 0.040
- 3: C5-C6-N7-C8 -79°; C6-N7-C8-O9 -5°; N7-C8-C10-C11 23°; C1 on C2 axial; N7 on C6 equatorial | 0.068
- 4: C5-C6-N7-C8 -167°; C6-N7-C8-O9 -151°; N7-C8-C10-C11 -138°; C1 on C2 axial; N7 on C6 equatorial | 0.202
- 5: C5-C6-N7-C8 -167°; C6-N7-C8-O9 -152°; N7-C8-C10-C11 49°; C1 on C2 axial; N7 on C6 equatorial | 0.223